**Conformers, computed (gas phase, atoms numbered as in the SMILES, hydrogens last, from a machine-learned potential, ±0.1 kcal/mol)**

O=[N+]([O-])[C@H]1CN[C@@H](C(F)(F)F)C1

conformer: shape | ΔE (kcal/mol)
- 1: O1-N2-C4-C5 -68°; N6-C7-C8-F9 -59° | 0.00
- 2: O1-N2-C4-C5 -64°; N6-C7-C8-F9 176° | 0.23
- 3: O1-N2-C4-C5 -153°; N6-C7-C8-F9 63° | 0.25

O=[N+]([O-])[C@H]1CNC[C@H]1CSc1nccc2n[nH]nc12

- 1: O1-N2-C4-C5 90°; C7-C8-C9-S10 -154°; C8-C9-S10-C11 -87°; C9-S10-C11-N12 3° | 0.00
- 2: O1-N2-C4-C5 122°; C7-C8-C9-S10 -62°; C8-C9-S10-C11 -76°; C9-S10-C11-N12 -1° | 0.39
- 3: O1-N2-C4-C5 -48°; C7-C8-C9-S10 -67°; C8-C9-S10-C11 -79°; C9-S10-C11-N12 -1° | 0.67
- 4: O1-N2-C4-C5 -44°; C7-C8-C9-S10 -73°; C8-C9-S10-C11 92°; C9-S10-C11-N12 4° | 1.80

O=[N+]([O-])[C@H]1CNC[C@@H]1CSc1nccc2n[nH]nc12

- 1: O1-N2-C4-C5 -66°; C7-C8-C9-S10 73°; C8-C9-S10-C11 76°; C9-S10-C11-N12 2° | 0.00
- 2: O1-N2-C4-C5 -65°; C7-C8-C9-S10 82°; C8-C9-S10-C11 75°; C9-S10-C11-N12 -179° | 0.28
- 3: O1-N2-C4-C5 79°; C7-C8-C9-S10 -62°; C8-C9-S10-C11 -92°; C9-S10-C11-N12 6° | 0.46
- 4: O1-N2-C4-C5 104°; C7-C8-C9-S10 178°; C8-C9-S10-C11 103°; C9-S10-C11-N12 -3° | 0.77
- 5: O1-N2-C4-C5 -66°; C7-C8-C9-S10 -56°; C8-C9-S10-C11 -179°; C9-S10-C11-N12 0° | 1.62

O=[N+]([O-])[C@H]1CNCO1

conformer: shape; ΔE (kcal/mol)
- 1: O1-N2-C4-C5 -81°; 0.00
- 2: O1-N2-C4-C5 -91°; 1.17
- 3: O1-N2-C4-C5 -107°; 5.49

O=[N+]([O-])[C@H]1CO[C@H](B(O)O)S1

conformer: shape | ΔE (kcal/mol)
- 1: O1-N2-C4-C5 130°; O6-C7-B8-O9 -4°; C7-B8-O9-H16 0°; C7-B8-O10-H17 179°; hydrogen bond O9-H···O6 2.22 Å | 0.00
- 2: O1-N2-C4-C5 -52°; O6-C7-B8-O9 -4°; C7-B8-O9-H16 0°; C7-B8-O10-H17 -1°; hydrogen bond O9-H···O6 2.21 Å | 2.30
- 3: O1-N2-C4-C5 84°; O6-C7-B8-O9 -18°; C7-B8-O9-H16 -178°; C7-B8-O10-H17 175° | 5.92

O=[N+]([O-])[C@H]1CO[C@@H](B(O)O)S1

- 1: O1-N2-C4-C5 104°; O6-C7-B8-O9 -143°; C7-B8-O9-H16 -176°; C7-B8-O10-H17 5°; hydrogen bond O10-H···O3 2.13 Å | 0.00
- 2: O1-N2-C4-C5 -75°; O6-C7-B8-O9 -140°; C7-B8-O9-H16 5°; C7-B8-O10-H17 4°; hydrogen bond O10-H···O1 2.13 Å | 3.47
- 3: O1-N2-C4-C5 -99°; O6-C7-B8-O9 7°; C7-B8-O9-H16 177°; C7-B8-O10-H17 -177° | 7.14